Proton affinities, computed (isolated molecules, 298.15 K, from a machine-learned potential, ±2 kJ/mol)

NC(=O)COC(=O)CS:

| ion formed | atom | proton affinity (kJ/mol) |
| --- | --- | --- |
| NC(=[OH+])COC(=O)CS | O | 876.3 |
| NC(=O)COC(=O)C[SH2+] | S | 764.7 |

NCC(=O)OCBr:

| ion formed | atom | proton affinity (kJ/mol) |
| --- | --- | --- |
| NCC(=[OH+])OCBr | O | 846.9 |

NCC(=O)OCC(=O)O:

| ion formed | atom | proton affinity (kJ/mol) |
| --- | --- | --- |
| [NH3+]CC(=O)OCC(=O)O | N | 910.3 |
| NCC(=[OH+])OCC(=O)O | O | 867.7 |